**Computed geometry and vibrations (gas phase, Å, at the energy minimum)**

**CC(C)[C@@]12CCNC[C@@H]1[C@H](Cc1ccccc1)[C@H](Cl)C2, C18H26ClN**

46
CC(C)[C@@]12CCNC[C@@H]1[C@H](Cc1ccccc1)[C@H](Cl)C2 C18H26ClN
H -1.8262 0.7988 -2.3074
H 1.7845 -1.3021 1.8917
H -2.5742 0.8168 2.6229
H -0.4752 -1.8774 1.4620
H -2.6826 -1.5741 2.1045
C -2.4626 1.3264 0.5259
H 2.0065 -4.7802 -2.8118
H 0.4434 2.3622 -1.0050
H -2.8372 2.3317 0.7281
C 1.6427 -3.2700 0.2020
C -0.2035 2.1031 1.4415
C -0.8192 1.2173 -2.2771
H -0.1119 0.3904 -2.3258
C 2.4933 -1.7274 -1.4205
C -2.8864 0.3996 1.6532
H -0.1880 3.1836 1.3019
H -0.5394 -0.4436 2.4905
H 1.9640 2.2282 1.1192
C -0.6157 2.0871 -1.0388
Cl 1.7321 1.1618 3.1540
C -1.3987 3.3900 -1.2054
C 2.0745 -1.9830 -0.1125
C -0.8677 -0.8630 1.5276
C -0.9460 1.3718 0.3046
H 1.5385 0.6358 -0.4282
C 1.6177 -4.2746 -0.7612
H -0.4974 -0.6022 -0.5399
H -2.9453 0.9768 -0.3891
C 2.4696 -2.7252 -2.3866
H 2.8474 -0.7388 -1.6860
H -0.6855 1.8191 -3.1765
H 3.1047 -0.5196 1.0597
H -0.9904 3.9633 -2.0374
C 1.2186 1.5168 1.4621
H -3.9732 0.3213 1.6683
H 2.7983 -2.5069 -3.3932
N -2.3190 -0.9204 1.4246
C -0.3081 -0.0373 0.3721
H -1.3557 4.0186 -0.3162
H 1.2785 -5.2658 -0.4947
H -0.6806 1.9107 2.4006
C 2.0276 -4.0040 -2.0604
H -2.4475 3.1918 -1.4264
C 2.0860 -0.8929 0.9287
H 1.3259 -3.4897 1.2138
C 1.1832 0.2750 0.5405

Harmonic vibrations (cm^-1): 24, 40, 51, 73, 96, 129, 145, 159, 181, 193, 228, 235, 256, 282, 304, 322, 348, 364, 381, 396, 412, 425, 443, 457, 478, 494, 527, 581, 582, 590, 629, 680, 694, 713, 753, 765, 817, 825, 833, 859, 869, 910, 920, 922, 933, 944, 948, 976, 987, 990, 996, 1004, 1009, 1019, 1048, 1050, 1058, 1073, 1087, 1101, 1125, 1134, 1143, 1172, 1180, 1188, 1195, 1200, 1203, 1216, 1223, 1231, 1245, 1260, 1277, 1297, 1303, 1316, 1324, 1333, 1335, 1350, 1355, 1361, 1364, 1376, 1386, 1396, 1404, 1408, 1425, 1439, 1478, 1484, 1486, 1491, 1497, 1497, 1504, 1510, 1516, 1521, 1523, 1533, 1632, 1654, 2941, 2957, 3009, 3032, 3034, 3037, 3038, 3039, 3070, 3079, 3084, 3085, 3094, 3103, 3105, 3106, 3111, 3112, 3115, 3122, 3164, 3169, 3185, 3194, 3207, 3534
Zero-point energy: 1075.6 kJ/mol
Entropy at 298.15 K (vibrations below 60 cm^-1 counted as 60): 574.0 J/(mol K)
Rotational constants (GHz): 0.411, 0.229, 0.203

**CC(C)[C@@]12CCO[C@@]13N[C@H](C(F)(F)F)C[C@]3(NN)C2, C12H20F3N3O**

39
CC(C)[C@@]12CCO[C@@]13N[C@H](C(F)(F)F)C[C@]3(NN)C2 C12H20F3N3O
C -0.3725 -1.0236 3.3310
H 0.3780 -1.7828 1.4804
H -0.3864 3.4598 0.6768
H -1.6598 -2.5160 -2.0192
H -1.2683 1.5753 2.5119
H 1.2919 -0.7882 -2.9549
H 2.3310 -1.2756 2.8601
F 0.8461 0.8968 -4.6942
H 0.6742 -1.9831 -1.2672
C -1.5982 -0.3026 0.3691
N 1.4222 0.2680 -1.1208
H 1.9431 0.4372 2.8727
H -2.0577 -1.2112 0.7523
C -0.6995 -0.0760 -2.3600
C -0.7230 -0.5154 -0.8962
C 0.8543 0.1016 -2.4985
H 0.4547 1.8748 2.2549
F 2.5645 1.3826 -3.4762
H -1.7205 -3.1224 -0.5054
F 0.6985 2.3994 -3.1620
C 1.2314 1.2170 -3.4502
N -0.1968 -1.8804 -0.7676
C -0.7854 2.4514 0.5817
O -0.1640 1.8440 -0.5452
H -0.3192 -0.1283 3.9524
H -1.2044 0.8731 -2.5167
N -1.0909 -2.8742 -1.2565
H -2.3512 0.4764 0.2819
C 0.2543 0.4883 -0.3144
C -0.4706 1.5622 1.7708
H -1.4253 -1.2479 3.1531
H -1.8614 2.5257 0.4093
C 0.3917 -0.8406 2.0228
H 2.3983 -0.3569 1.3568
H 2.0818 1.0343 -1.0814
C -0.2947 0.1924 1.1324
H 0.0523 -1.8481 3.9030
C 1.8499 -0.4806 2.2904
H -1.0685 -0.8066 -3.0774

Harmonic vibrations (cm^-1): 46, 61, 73, 84, 117, 141, 148, 163, 199, 223, 233, 251, 258, 274, 286, 299, 321, 326, 352, 374, 418, 424, 431, 472, 480, 530, 559, 581, 614, 620, 668, 675, 693, 731, 770, 800, 828, 859, 871, 888, 916, 925, 936, 941, 964, 968, 976, 984, 989, 1016, 1056, 1079, 1093, 1109, 1125, 1139, 1159, 1165, 1172, 1185, 1195, 1197, 1205, 1231, 1242, 1250, 1260, 1278, 1284, 1292, 1322, 1325, 1342, 1353, 1373, 1384, 1391, 1399, 1404, 1420, 1452, 1479, 1488, 1491, 1492, 1496, 1505, 1513, 1518, 1547, 1684, 3027, 3030, 3032, 3056, 3061, 3081, 3083, 3090, 3094, 3099, 3106, 3115, 3117, 3120, 3143, 3147, 3434, 3542, 3550, 3562
Zero-point energy: 863.4 kJ/mol
Entropy at 298.15 K (vibrations below 60 cm^-1 counted as 60): 559.7 J/(mol K)
Rotational constants (GHz): 0.650, 0.278, 0.246

**CC(C)[C@@]12CCO[C@]13N[C@@H](C(F)(F)F)C[C@]3(NN)C2, C12H20F3N3O**

39
CC(C)[C@@]12CCO[C@]13N[C@@H](C(F)(F)F)C[C@]3(NN)C2 C12H20F3N3O
H 0.6524 -2.3749 -0.7276
C 0.4738 1.5968 3.0087
C 0.5057 -1.2672 1.7972
F -1.0945 -1.3521 -3.0524
C -0.3715 1.0992 1.8333
N 0.9174 -1.4143 -0.8860
C 1.4715 0.9224 0.1687
H -1.6421 -0.1125 3.1332
C -0.0328 -0.4689 -0.2778
F 0.4864 -1.5956 -4.4984
H 1.4550 1.9504 2.6926
H -0.0499 2.7410 -1.4671
C 0.4829 0.0642 1.0449
H 2.0177 0.8668 -2.5077
H -0.6324 -2.9441 0.8914
H 0.6275 0.8087 3.7478
H 2.4116 0.4431 -0.0844
H -1.6359 -1.8997 1.9010
H 0.4160 0.7151 -3.2115
H -0.0333 2.4208 3.5108
C -0.8078 -1.9125 1.2008
H -1.5012 1.0685 -2.5992
H 2.1275 -1.4844 -2.5961
C 0.1569 -1.7957 -3.2155
C 0.4330 0.8218 -1.0267
H -2.3922 0.3036 1.5827
H -0.5524 1.9392 1.1692
C 1.0405 0.4074 -2.3728
H 1.6393 1.9335 0.5329
O -1.2313 -1.1434 0.0259
N -0.4962 1.9283 -1.0627
H 1.3721 -1.8746 1.5493
H 0.4338 -1.1825 2.8792
H -2.3065 1.1664 -1.1945
C -1.7330 0.6617 2.3695
N -1.6858 1.6794 -1.8081
C 1.1486 -1.1158 -2.2867
F 0.1360 -3.1197 -3.0107
H -2.2067 1.5200 2.8470

Harmonic vibrations (cm^-1): 45, 65, 88, 91, 114, 120, 179, 203, 217, 228, 244, 249, 278, 287, 315, 325, 335, 339, 362, 380, 415, 443, 454, 466, 513, 530, 549, 579, 595, 610, 644, 678, 707, 753, 773, 790, 805, 808, 845, 864, 897, 904, 916, 938, 943, 969, 971, 985, 1016, 1029, 1044, 1064, 1072, 1098, 1115, 1148, 1156, 1171, 1182, 1184, 1192, 1201, 1204, 1222, 1230, 1238, 1267, 1271, 1280, 1285, 1314, 1322, 1334, 1354, 1358, 1364, 1400, 1411, 1416, 1420, 1467, 1472, 1496, 1497, 1499, 1502, 1508, 1514, 1522, 1544, 1694, 3030, 3033, 3048, 3065, 3070, 3084, 3085, 3091, 3096, 3110, 3115, 3125, 3133, 3136, 3151, 3158, 3447, 3520, 3551, 3577
Zero-point energy: 864.4 kJ/mol
Entropy at 298.15 K (vibrations below 60 cm^-1 counted as 60): 550.5 J/(mol K)
Rotational constants (GHz): 0.725, 0.290, 0.263